# Bond strengths of CSC=CC(=O)OC[Si](C)(C)C, calculated (gas phase, 298.15 K, from a machine-learned potential, ±2 kJ/mol)

bond,radicals formed,bond dissociation enthalpy (kJ/mol)
C-S,[CH3] (methyl radical) + C[Si](C)(C)COC(=O)C=C[S],294
C-O,CSC=CC([O])=O + [CH2][Si](C)(C)C,350
C-Si,[CH2]OC(=O)C=CSC + C[Si](C)C,362
C-S,C[S] + [CH]=CC(=O)OC[Si](C)(C)C,368
C-O,CSC=C[C]=O + C[Si](C)(C)C[O],377
C-Si,CSC=CC(=O)OC[Si](C)C + [CH3] (methyl radical),386
C-H,CSC=CC(=O)O[CH][Si](C)(C)C + [H] (hydrogen atom),389
C-H,[CH2]SC=CC(=O)OC[Si](C)(C)C + [H] (hydrogen atom),395
C-H,[CH2][Si](C)(C)COC(=O)C=CSC + [H] (hydrogen atom),423
C-H,CS[C]=CC(=O)OC[Si](C)(C)C + [H] (hydrogen atom),440
C-C,[CH]=CSC + C[Si](C)(C)CO[C]=O,447
C-H,CSC=[C]C(=O)OC[Si](C)(C)C + [H] (hydrogen atom),465